# Electron affinities of radicals (computed, isolated molecules, 298.15 K, machine-learned potential, ±3 kJ/mol)

| radical | anion | electron affinity (kJ/mol) |
| --- | --- | --- |
| [NH]Cc1cccc(C(=O)OCC(F)(F)F)c1 | [NH-]Cc1cccc(C(=O)OCC(F)(F)F)c1 | 126 |
| [NH]Cc1cccc(C(=O)OCC(N)=O)c1 | [NH-]Cc1cccc(C(=O)OCC(N)=O)c1 | 150 |
| [NH]C(=O)COC(=O)c1cccc(CN)c1 | [NH-]C(=O)COC(=O)c1cccc(CN)c1 | 320 |